Computed conformers (gas phase, atoms numbered as in the SMILES, hydrogens last, ±0.4 kJ/mol)

O=C(c1ccc2ccccc2c1)c1ncccn1

conformer: shape, relative energy (kJ/mol)
- 1: O1-C2-C3-C4 6°; O1-C2-C13-N14 -122°, 0.00
- 2: O1-C2-C3-C4 -165°; O1-C2-C13-N14 -125°, 2.92

O=C(c1ccc2ccnc(F)c2c1)[C@H]1CCSCO1

- 1: O1-C2-C3-C4 -9°; O1-C2-C14-C15 3°; C2 on C14 equatorial, 0.00
- 2: O1-C2-C3-C4 10°; O1-C2-C14-C15 91°; C2 on C14 equatorial, 0.64
- 3: O1-C2-C3-C4 -163°; O1-C2-C14-C15 90°; C2 on C14 equatorial, 4.13